Bond strengths of O=C(O)c1ccc2ccc(F)cc2n1, calculated (isolated molecules, 298.15 K, ±2 kJ/mol)

| bond | radicals formed | bond dissociation enthalpy (kJ/mol) |
| --- | --- | --- |
| C-F | O=C(O)c1ccc2cc[c]cc2n1 + [F] | 529 |
| C-H | O=C(O)c1ccc2ccc(F)[c]c2n1 + [H] | 493 |
| C-H | O=C(O)c1[c]cc2ccc(F)cc2n1 + [H] | 487 |
| C-H | O=C(O)c1ccc2c[c]c(F)cc2n1 + [H] | 484 |
| C-H | O=C(O)c1ccc2[c]cc(F)cc2n1 + [H] | 476 |
| C-H | O=C(O)c1c[c]c2ccc(F)cc2n1 + [H] | 473 |
| O-H | [O]C(=O)c1ccc2ccc(F)cc2n1 + [H] | 473 |
| C-O | O=[C]c1ccc2ccc(F)cc2n1 + [OH] | 472 |
| C-C | O=[C]O + Fc1ccc2cc[c]nc2c1 | 424 |